**Conformers, calculated (gas phase, atoms numbered as in the SMILES, hydrogens last, machine-learned potential, ±0.1 kcal/mol)**

**C#Cc1ccncc1N(C)C**

conformer: shape, energy above the lowest (kcal/mol)
- 1: C7-C8-N9-C10 118°, 0.00
- 2: C7-C8-N9-C10 -114°, 2.85

**CN(c1cc(Br)nnn1)c1cc(C#N)c(O)nn1**

- 1: C1-N2-C3-C4 -7°; C1-N2-C10-C11 146°; C12-C15-O16-H24 -180°, 0.00
- 2: C1-N2-C3-C4 -176°; C1-N2-C10-C11 32°; C12-C15-O16-H24 -180°, 1.49
- 3: C1-N2-C3-C4 -163°; C1-N2-C10-C11 -141°; C12-C15-O16-H24 179°, 1.82
- 4: C1-N2-C3-C4 -164°; C1-N2-C10-C11 -139°; C12-C15-O16-H24 179°, 1.83

**COC(=O)c1coc(Br)n1**

- 1: C1-O2-C3-O4 0°; O2-C3-C5-C6 -180°, 0.00
- 2: C1-O2-C3-O4 0°; O2-C3-C5-C6 0°, 0.57
- 3: C1-O2-C3-O4 172°; O2-C3-C5-C6 173°, 7.62